Calculated heats of reaction (isolated molecules, 298.15 K, machine-learned potential, ±2 kJ/mol)

reaction: ΔH (kJ/mol); ΔG (kJ/mol)
CC(O)(O)CN -> CC(O)=CN + water (O): 61.9; 12.7
CC(O)(O)CN + chlorine (ClCl) -> NCC(O)(O)CCl + hydrogen chloride (Cl): -112.3; -109.9
CC(O)(O)CN + methane (C) -> ethane (CC) + NCC(O)O: 36.1; 31.3
CC(O)(O)CN + methane (C) -> CC(C)(O)O + methylamine (CN): 33.3; 25.1
COC(=O)COCSC + methane (C) -> CCOCSC + methyl formate (COC=O): 25.0; 12.0
COC(=O)COCSC + chlorine (ClCl) -> COC(=O)COC(Cl)SC + hydrogen chloride (Cl): -125.0; -125.1
COC(=O)COCSC + water (O) -> methanol (CO) + CSCOCC(=O)O: 19.2; 11.4
COC(=O)COCSC + methane (C) -> methyl acetate (COC(C)=O) + COCSC: 8.3; -7.2
CC(=S)OC[N+](=O)[O-] + chlorine (ClCl) -> O=[N+]([O-])COC(=S)CCl + hydrogen chloride (Cl): -96.8; -94.1
CC(=S)OC[N+](=O)[O-] + chlorine (ClCl) -> CC(=S)OC(Cl)[N+](=O)[O-] + hydrogen chloride (Cl): -97.3; -94.6
CC(=S)OC[N+](=O)[O-] + methane (C) -> ethane (CC) + O=[N+]([O-])COC=S: 41.9; 39.7
CC(=S)OC[N+](=O)[O-] + 3 hydrogen ([H][H]) -> CC(=S)OCN + 2 water (O): -473.5; -459.1
C=C(C)CCO + hydrogen chloride (Cl) -> CC(CCl)CCO: -52.0; -6.5
C=C(C)CCO + methane (C) -> C=CCCO + ethane (CC): 25.6; 22.1
C=C(C)CCO + bromine (BrBr) -> CC(Br)(CBr)CCO: -116.3; -68.1
C=C(C)CCO -> C=C(C)CC=O + hydrogen ([H][H]): 75.9; 37.0